Geometry and vibrations, calculated (gas phase, Å, at the energy minimum)

O=C(N[C@@]1(C(F)F)CCNC1)[C@H]1CCc2nnccc2NC1, C14H19F2N5O

Frequencies (harmonic, cm-1): 15, 26, 35, 46, 77, 99, 114, 123, 152, 170, 208, 219, 262, 279, 291, 298, 309, 320, 357, 372, 427, 438, 443, 468, 502, 554, 571, 583, 600, 609, 611, 651, 685, 721, 725, 742, 773, 784, 812, 852, 856, 857, 866, 882, 922, 928, 954, 970, 978, 982, 989, 1042, 1053, 1061, 1079, 1088, 1092, 1104, 1127, 1134, 1135, 1142, 1153, 1183, 1207, 1210, 1218, 1255, 1260, 1277, 1287, 1306, 1311, 1320, 1333, 1340, 1343, 1352, 1355, 1386, 1392, 1400, 1405, 1413, 1417, 1472, 1476, 1492, 1492, 1494, 1497, 1502, 1509, 1514, 1555, 1608, 1628, 1737, 3030, 3040, 3051, 3054, 3060, 3061, 3078, 3100, 3102, 3113, 3121, 3131, 3146, 3161, 3176, 3199, 3502, 3548, 3576
Zero-point energy: 9.231 eV
Entropy at 298.15 K (vibrations below 60 cm^-1 counted as 60): 590.9 J/(mol K)
Rotational constants (GHz): 0.530, 0.155, 0.149

41
C14H19F2N5O
O -1.63 1.19 -2.26
C -0.98 0.52 -1.47
N -0.44 1.03 -0.33
C -0.74 2.37 0.16
C -2.24 2.51 0.37
F -2.69 1.51 1.19
F -2.51 3.68 1.00
C 0.03 2.62 1.47
C 0.85 3.89 1.19
N 1.07 3.92 -0.26
C -0.20 3.46 -0.80
C -0.73 -0.96 -1.67
C 0.76 -1.27 -1.85
C 1.08 -2.76 -1.72
C 1.24 -3.23 -0.29
N 2.21 -4.13 -0.13
N 2.52 -4.62 1.07
C 1.85 -4.17 2.12
C 0.83 -3.24 2.05
C 0.49 -2.75 0.80
N -0.51 -1.79 0.67
C -1.34 -1.79 -0.54
H -0.12 0.35 0.35
H -2.81 2.47 -0.56
H -0.63 2.73 2.33
H 0.70 1.79 1.66
H 0.27 4.78 1.45
H 1.79 3.93 1.73
H 1.79 3.23 -0.49
H -0.89 4.30 -0.81
H -0.10 3.09 -1.82
H -1.26 -1.22 -2.59
H 1.08 -0.91 -2.83
H 1.35 -0.72 -1.11
H 0.32 -3.36 -2.23
H 2.02 -3.00 -2.21
H 2.15 -4.59 3.07
H 0.31 -2.91 2.94
H -1.06 -1.71 1.51
H -2.32 -1.38 -0.27
H -1.50 -2.82 -0.88

O=C(N[C@@]1(/C=N/O)C[C@H](Br)O1)c1cc(F)nc(NCCO)n1, C11H13BrFN5O4

Frequencies (harmonic, cm-1): 13, 15, 24, 32, 48, 59, 85, 98, 127, 137, 156, 160, 180, 196, 211, 246, 255, 268, 286, 309, 350, 356, 401, 405, 412, 417, 447, 473, 515, 552, 561, 578, 587, 589, 594, 667, 710, 711, 791, 808, 812, 837, 875, 889, 890, 906, 930, 940, 980, 993, 1005, 1014, 1022, 1041, 1045, 1096, 1107, 1108, 1143, 1163, 1197, 1237, 1248, 1264, 1269, 1274, 1275, 1298, 1306, 1321, 1360, 1382, 1410, 1428, 1438, 1451, 1473, 1484, 1507, 1518, 1546, 1587, 1635, 1653, 1703, 1754, 2996, 3022, 3109, 3114, 3141, 3148, 3160, 3190, 3257, 3565, 3609, 3816, 3838
Zero-point energy: 7.043 eV
Entropy at 298.15 K (vibrations below 60 cm^-1 counted as 60): 645.3 J/(mol K)
Rotational constants (GHz): 0.334, 0.103, 0.082

35
C11H13BrFN5O4
O 1.08 1.64 2.46
C 0.73 1.04 1.46
N -0.08 -0.04 1.44
C -0.73 -0.56 2.59
C -1.57 -1.73 2.23
N -1.61 -2.14 1.03
O -2.47 -3.23 0.89
C 0.11 -0.72 3.88
C -0.84 0.32 4.46
Br -1.96 -0.35 5.91
O -1.56 0.44 3.25
C 1.19 1.47 0.09
C 1.98 2.60 -0.03
C 2.35 2.89 -1.34
F 3.12 3.95 -1.56
N 2.01 2.21 -2.39
C 1.23 1.13 -2.15
N 0.85 0.44 -3.26
C 0.27 -0.89 -3.21
C -0.69 -1.07 -4.37
O -1.79 -0.20 -4.28
N 0.81 0.72 -0.95
H -0.33 -0.42 0.53
H -2.17 -2.19 3.02
H -2.43 -3.41 -0.06
H 1.13 -0.38 3.79
H 0.05 -1.71 4.33
H -0.44 1.26 4.81
H 2.28 3.18 0.83
H 1.37 0.69 -4.08
H 1.04 -1.66 -3.24
H -0.27 -0.98 -2.27
H -1.08 -2.08 -4.36
H -0.15 -0.93 -5.32
H -1.45 0.69 -4.13